# Computed conformers (gas phase, atoms numbered as in the SMILES, hydrogens last, machine-learned potential, ±0.1 kcal/mol)

## NCc1n[nH]c2c1CCC[C@@H]2/C=C/c1cnc(C(F)(F)F)cn1

| conformer | shape | relative energy (kcal/mol) |
| --- | --- | --- |
| 1 | H24-N1-C2-C3 179°; N1-C2-C3-N4 118°; C10-C11-C12-C13 -112°; C12-C13-C14-C15 180°; N16-C17-C18-F19 59° | 0.00 |
| 2 | H24-N1-C2-C3 179°; N1-C2-C3-N4 116°; C10-C11-C12-C13 117°; C12-C13-C14-C15 176°; N16-C17-C18-F19 179° | 0.08 |
| 3 | H24-N1-C2-C3 65°; N1-C2-C3-N4 -121°; C10-C11-C12-C13 119°; C12-C13-C14-C15 177°; N16-C17-C18-F19 -179° | 0.09 |
| 4 | H24-N1-C2-C3 -58°; N1-C2-C3-N4 -6°; C10-C11-C12-C13 -112°; C12-C13-C14-C15 -179°; N16-C17-C18-F19 58° | 0.41 |
| 5 | H24-N1-C2-C3 -54°; N1-C2-C3-N4 13°; C10-C11-C12-C13 118°; C12-C13-C14-C15 177°; N16-C17-C18-F19 61° | 0.49 |

## NCc1n[nH]c2c1CCC[C@@H]2/C=C\c1cnc(C(F)(F)F)cn1

| conformer | shape | relative energy (kcal/mol) |
| --- | --- | --- |
| 1 | H24-N1-C2-C3 -180°; N1-C2-C3-N4 -115°; C10-C11-C12-C13 144°; C12-C13-C14-C15 -152°; N16-C17-C18-F19 -64°; hydrogen bond N5-H···N23 2.23 Å | 0.00 |
| 2 | H24-N1-C2-C3 57°; N1-C2-C3-N4 -94°; C10-C11-C12-C13 145°; C12-C13-C14-C15 -153°; N16-C17-C18-F19 -179°; hydrogen bond N5-H···N23 2.22 Å | 0.47 |
| 3 | H24-N1-C2-C3 -63°; N1-C2-C3-N4 115°; C10-C11-C12-C13 140°; C12-C13-C14-C15 -146°; N16-C17-C18-F19 62° | 0.61 |
| 4 | H24-N1-C2-C3 57°; N1-C2-C3-N4 -102°; C10-C11-C12-C13 140°; C12-C13-C14-C15 -142°; N16-C17-C18-F19 -56° | 0.89 |
| 5 | H24-N1-C2-C3 -46°; N1-C2-C3-N4 43°; C10-C11-C12-C13 141°; C12-C13-C14-C15 -147°; N16-C17-C18-F19 58° | 1.71 |

## NCc1n[nH]c2cncnc12

| conformer | shape | relative energy (kcal/mol) |
| --- | --- | --- |
| 1 | H12-N1-C2-C3 179°; N1-C2-C3-N4 128° | 0.00 |
| 2 | H12-N1-C2-C3 -60°; N1-C2-C3-N4 -12° | 0.01 |
| 3 | H12-N1-C2-C3 -174°; N1-C2-C3-N4 49° | 0.92 |

## NCc1nc(C(=O)F)c[nH]1

| conformer | shape | relative energy (kcal/mol) |
| --- | --- | --- |
| 1 | H11-N1-C2-C3 162°; N1-C2-C3-N4 156°; N4-C5-C6-O7 179° | 0.00 |
| 2 | H11-N1-C2-C3 57°; N1-C2-C3-N4 -2°; N4-C5-C6-O7 -180° | 2.52 |

## NCc1nc([C@@H](F)[C@H](O)C#C[C@@H]2CCOCS2)nc(N)c1Cl

| conformer | shape | relative energy (kcal/mol) |
| --- | --- | --- |
| 1 | H23-N1-C2-C3 -62°; N1-C2-C3-N4 9°; N4-C5-C6-F7 -154°; C5-C6-C8-O9 72°; C6-C8-O9-H29 -59°; C11 on C12 axial; hydrogen bond O9-H···N4 1.98 Å | 0.00 |
| 2 | H23-N1-C2-C3 50°; N1-C2-C3-N4 -21°; N4-C5-C6-F7 -5°; C5-C6-C8-O9 76°; C6-C8-O9-H29 -50°; C11 on C12 equatorial; hydrogen bond O9-H···N18 2.06 Å | 0.44 |
| 3 | H23-N1-C2-C3 -163°; N1-C2-C3-N4 109°; N4-C5-C6-F7 5°; C5-C6-C8-O9 73°; C6-C8-O9-H29 -51°; C11 on C12 axial; hydrogen bond O9-H···N18 2.02 Å | 1.58 |
| 4 | H23-N1-C2-C3 -42°; N1-C2-C3-N4 26°; N4-C5-C6-F7 4°; C5-C6-C8-O9 78°; C6-C8-O9-H29 -53°; C11 on C12 equatorial; hydrogen bond O9-H···N18 2.05 Å | 1.79 |
| 5 | H23-N1-C2-C3 -180°; N1-C2-C3-N4 65°; N4-C5-C6-F7 -174°; C5-C6-C8-O9 79°; C6-C8-O9-H29 -59°; C11 on C12 equatorial; hydrogen bond O9-H···N4 2.08 Å | 1.79 |

## NCc1nc([C@@H](F)[C@H](O)C#C[C@H]2CCOCS2)nc(N)c1Cl

| conformer | shape | relative energy (kcal/mol) |
| --- | --- | --- |
| 1 | H23-N1-C2-C3 -55°; N1-C2-C3-N4 100°; N4-C5-C6-F7 -168°; C5-C6-C8-O9 77°; C6-C8-O9-H29 -57°; C11 on C12 equatorial; hydrogen bond O9-H···N4 2.05 Å | 0.00 |
| 2 | H23-N1-C2-C3 -150°; N1-C2-C3-N4 20°; N4-C5-C6-F7 -5°; C5-C6-C8-O9 76°; C6-C8-O9-H29 -50°; C11 on C12 equatorial; hydrogen bond O9-H···N18 2.06 Å | 0.93 |
| 3 | H23-N1-C2-C3 168°; N1-C2-C3-N4 93°; N4-C5-C6-F7 129°; C5-C6-C8-O9 180°; C6-C8-O9-H29 56°; C11 on C12 equatorial | 1.74 |
| 4 | H23-N1-C2-C3 54°; N1-C2-C3-N4 -48°; N4-C5-C6-F7 -9°; C5-C6-C8-O9 78°; C6-C8-O9-H29 -52°; C11 on C12 equatorial; hydrogen bond O9-H···N18 2.12 Å | 2.33 |
| 5 | H23-N1-C2-C3 57°; N1-C2-C3-N4 -99°; N4-C5-C6-F7 -173°; C5-C6-C8-O9 74°; C6-C8-O9-H29 -52°; C11 on C12 axial; hydrogen bond O9-H···N4 2.01 Å | 2.41 |